A relaxed molecule: computed positions (Å); atoms in no particular order

atom,x (Å),y (Å),z (Å)
H1,-1.131,0.360,1.752
C2,-0.272,-0.251,1.469
C3,0.486,1.915,0.401
C4,2.979,0.819,-0.177
C5,1.436,2.684,-0.264
H6,0.130,-0.729,2.361
H7,3.953,0.418,-0.409
O8,-0.665,-2.516,0.831
H9,-3.297,-1.238,-1.802
C10,2.017,0.066,0.485
F11,-3.549,-1.130,0.174
F12,3.588,2.851,-1.181
C13,-0.771,-1.338,0.546
H14,-0.781,-1.239,-1.582
H15,-1.527,0.164,-0.810
C16,0.763,0.604,0.782
H17,2.245,-0.951,0.777
H18,-2.081,-3.225,-0.285
C19,-2.781,-1.576,-0.907
O20,-2.745,-2.939,-0.930
H21,-0.479,2.345,0.629
H22,1.236,3.703,-0.561
C23,-1.418,-0.917,-0.757
C24,2.665,2.117,-0.540

Bonds of each atom but hydrogen, with their lengths:
C2: H1 1.091, H6 1.089, C13 1.511, C16 1.508
C3: C5 1.391, C16 1.393, H21 1.081
C4: H7 1.079, C10 1.389, C24 1.384
C5: C3 1.391, H22 1.080, C24 1.381
O8: C13 1.217
C10: C4 1.389, C16 1.396, H17 1.082
F11: C19 1.399
F12: C24 1.342
C13: C2 1.511, O8 1.217, C23 1.514
C16: C2 1.508, C3 1.393, C10 1.396
C19: H9 1.087, F11 1.399, O20 1.364, C23 1.521
O20: H18 0.969, C19 1.364
C23: C13 1.514, H14 1.091, H15 1.088, C19 1.521
C24: C4 1.384, C5 1.381, F12 1.342

Double bond: O8=C13
Aromatic bonds: C3:C5, C3:C16, C4:C10, C4:C24, C5:C24, C10:C16

SMILES: O=C(Cc1ccc(F)cc1)C[C@@H](O)F

Atoms in the order of the SMILES: O8, C13, C2, C16, C3, C5, C24, F12, C4, C10, C23, C19, O20, F11